# Conformers, computed (isolated molecules, atoms numbered as in the SMILES, hydrogens last, ±0.4 kJ/mol)

## CN(CP(C)C)c1c(C#N)ccc(NN)c1[C@H](N)C#N

conformer,shape,energy above the lowest (kJ/mol)
1,C1-N2-C3-P4 -170°; N2-C3-P4-C5 -91°; C1-N2-C7-C8 -66°; C12-C13-N14-N15 -12°; C13-N14-N15-H35 -40°; hydrogen bond N14-H···N18 2.13 Å,0.00
2,C1-N2-C3-P4 -170°; N2-C3-P4-C5 -93°; C1-N2-C7-C8 -61°; C12-C13-N14-N15 -13°; C13-N14-N15-H35 -43°,14.55
3,C1-N2-C3-P4 51°; N2-C3-P4-C5 168°; C1-N2-C7-C8 67°; C12-C13-N14-N15 -109°; C13-N14-N15-H35 -83°,27.10
4,C1-N2-C3-P4 86°; N2-C3-P4-C5 -179°; C1-N2-C7-C8 87°; C12-C13-N14-N15 80°; C13-N14-N15-H35 -39°,32.03
5,C1-N2-C3-P4 -58°; N2-C3-P4-C5 -74°; C1-N2-C7-C8 -67°; C12-C13-N14-N15 119°; C13-N14-N15-H35 -80°,39.08

## CS(=O)(=O)[C@H]1CC[C@H](C#N)[C@H](Cl)C1

conformer,shape,energy above the lowest (kJ/mol)
1,C1-S2-C5-C6 65°; S2 on C5 axial; C9 on C8 axial; Cl12 on C11 equatorial,0.00
2,C1-S2-C5-C6 64°; S2 on C5 equatorial; C9 on C8 equatorial; Cl12 on C11 axial,0.48
3,C1-S2-C5-C6 -62°; S2 on C5 equatorial; C9 on C8 equatorial; Cl12 on C11 axial,5.75
4,C1-S2-C5-C6 -78°; S2 on C5 axial; C9 on C8 axial; Cl12 on C11 equatorial,18.00
5,C1-S2-C5-C6 176°,21.28

## CS(=O)(=O)[C@H]1CC[C@H](C#N)[C@@H](Cl)C1

conformer,shape,energy above the lowest (kJ/mol)
1,C1-S2-C5-C6 175°; S2 on C5 equatorial; C9 on C8 equatorial; Cl12 on C11 equatorial,0.00
2,C1-S2-C5-C6 -65°; S2 on C5 equatorial; C9 on C8 equatorial; Cl12 on C11 equatorial,2.51
3,C1-S2-C5-C6 178°,18.85
4,C1-S2-C5-C6 175°,21.81
5,C1-S2-C5-C6 166°,23.32

## CS(=O)(=O)[C@H]1CC[C@@H](C#N)[C@@H](Cl)C1

conformer,shape,energy above the lowest (kJ/mol)
1,C1-S2-C5-C6 -65°; S2 on C5 equatorial; C9 on C8 axial; Cl12 on C11 equatorial,0.00
2,C1-S2-C5-C6 176°; S2 on C5 equatorial; C9 on C8 axial; Cl12 on C11 equatorial,4.50
3,C1-S2-C5-C6 62°; S2 on C5 equatorial; C9 on C8 axial; Cl12 on C11 equatorial,5.46
4,C1-S2-C5-C6 -57°,28.39
5,C1-S2-C5-C6 64°,30.30

## CO/C(C)=N/Cc1ccc([N+](=O)[O-])cc1

conformer,shape,energy above the lowest (kJ/mol)
1,C1-O2-C3-C4 180°; C3-N5-C6-C7 175°; N5-C6-C7-C8 -180°; C9-C10-N11-O12 -1°,0.00
2,C1-O2-C3-C4 -178°; C3-N5-C6-C7 -87°; N5-C6-C7-C8 -20°; C9-C10-N11-O12 -1°,1.56
3,C1-O2-C3-C4 -179°; C3-N5-C6-C7 -88°; N5-C6-C7-C8 -40°; C9-C10-N11-O12 179°,1.77
4,C1-O2-C3-C4 -178°; C3-N5-C6-C7 77°; N5-C6-C7-C8 37°; C9-C10-N11-O12 2°,2.42
5,C1-O2-C3-C4 180°; C3-N5-C6-C7 -179°; N5-C6-C7-C8 -89°; C9-C10-N11-O12 180°,5.58

## CO/C(C)=N\Cc1ccc([N+](=O)[O-])cc1

conformer,shape,energy above the lowest (kJ/mol)
1,C1-O2-C3-C4 -3°; C3-N5-C6-C7 -178°; N5-C6-C7-C8 164°; C9-C10-N11-O12 180°,0.00
2,C1-O2-C3-C4 2°; C3-N5-C6-C7 -83°; N5-C6-C7-C8 -64°; C9-C10-N11-O12 1°,2.56
3,C1-O2-C3-C4 -4°; C3-N5-C6-C7 -78°; N5-C6-C7-C8 128°; C9-C10-N11-O12 2°,2.75